Proton affinities (computed, gas phase, 298.15 K, ±0.02 eV)

C=CC(N)=O:

ion formed	atom	proton affinity (eV)
C=CC(N)=[OH+]	O	9.011

CC(=O)OCOC(=O)NCC(C)C:

ion formed	atom	proton affinity (eV)
CC(=O)OCOC(=[OH+])NCC(C)C	O	9.444

CN(C)CC(=O)N(C)CF:

ion formed	atom	proton affinity (eV)
CN(CF)C(=O)C[NH+](C)C	N	10.037